Calculated bond dissociation enthalpies (gas phase, 298.15 K, some bonds left out, machine-learned potential, ±0.5 kcal/mol)

ONC(O)c1ncc(F)o1:

bond	radicals formed	bond dissociation enthalpy (kcal/mol)
C-N	[NH]O + O[CH]c1ncc(F)o1	55.7
N-O	[OH] + [NH]C(O)c1ncc(F)o1	65.1
O-H	[O]NC(O)c1ncc(F)o1 + [H]	77.4
C-O	ON[CH]c1ncc(F)o1 + [OH]	80.9
C-H	ON[C](O)c1ncc(F)o1 + [H]	82.6
N-H	O[N]C(O)c1ncc(F)o1 + [H]	84.7
O-H	[O]C(NO)c1ncc(F)o1 + [H]	110.6
C-H	ONC(O)c1n[c]c(F)o1 + [H]	121.1
C-F	ONC(O)c1nc[c]o1 + [F]	129.8

O=C(O)C(C(=O)O)[N+](=O)[O-]:

bond	radicals formed	bond dissociation enthalpy (kcal/mol)
C-N	O=C(O)[CH]C(=O)O + O=[N+][O-]	42.3
C-C	O=[C]O + O=C(O)[CH][N+](=O)[O-]	80.8
C-H	O=C(O)[C](C(=O)O)[N+](=O)[O-] + [H]	95.2
C-O	O=[C]C(C(=O)O)[N+](=O)[O-] + [OH]	109.4
O-H	[O]C(=O)C(C(=O)O)[N+](=O)[O-] + [H]	113.3

C[Si](C)(C)NCC(=O)O:

bond	radicals formed	bond dissociation enthalpy (kcal/mol)
C-H	C[Si](C)(C)N[CH]C(=O)O + [H]	77.5
C-C	[CH2]N[Si](C)(C)C + O=[C]O	84.4
C-N	C[Si](C)(C)[NH] + [CH2]C(=O)O	86.7
C-Si	[CH3] + C[Si](C)NCC(=O)O	92.0
C-H	[CH2][Si](C)(C)NCC(=O)O + [H]	101.5
N-H	C[Si](C)(C)[N]CC(=O)O + [H]	102.6
N-Si	C[Si](C)C + [NH]CC(=O)O	104.2
C-O	C[Si](C)(C)NC[C]=O + [OH]	108.7

CPN(C)C:

bond	radicals formed	bond dissociation enthalpy (kcal/mol)
C-P	[CH3] + CN(C)[PH]	67.2
N-P	C[PH] + C[N]C	69.5
C-N	C[N]PC + [CH3]	73.6
P-H	C[P]N(C)C + [H]	75.8
C-H	[CH2]N(C)PC + [H]	91.5
C-H	[CH2]PN(C)C + [H]	97.6

CC1CCCC1S(C)(=O)=O:

bond	radicals formed	bond dissociation enthalpy (kcal/mol)
C-S	CC1CCCC1[S](=O)=O + [CH3]	71.3
C-S	CC1[CH]CCC1 + C[S](=O)=O	71.5
C-C	[CH3] + CS(=O)(=O)C1[CH]CCC1	87.6
C-H	C[C]1CCCC1S(C)(=O)=O + [H]	94.7
C-H	CC1CCC[C]1S(C)(=O)=O + [H]	96.8
C-H	CC1CC[CH]C1S(C)(=O)=O + [H]	97.2
C-H	CC1C[CH]CC1S(C)(=O)=O + [H]	97.8
C-H	CC1[CH]CCC1S(C)(=O)=O + [H]	99.0
C-H	[CH2]C1CCCC1S(C)(=O)=O + [H]	101.8
C-H	[CH2]S(=O)(=O)C1CCCC1C + [H]	104.3

CC(=O)C1CC(CN)C(=O)O1:

bond	radicals formed	bond dissociation enthalpy (kcal/mol)
C-C	CC(=O)C1C[CH]C(=O)O1 + [CH2]N	79.7
C-C	C[C]=O + NCC1C[CH]OC1=O	81.2
C-H	CC(=O)[C]1CC(CN)C(=O)O1 + [H]	85.7
C-C	[CH3] + NCC1CC([C]=O)OC1=O	87.0
C-N	[CH2]C1CC(C(C)=O)OC1=O + [NH2]	88.4
C-H	CC(=O)C1CC([CH]N)C(=O)O1 + [H]	93.0
C-H	CC(=O)C1C[C](CN)C(=O)O1 + [H]	94.1
C-H	[CH2]C(=O)C1CC(CN)C(=O)O1 + [H]	96.1
C-H	CC(=O)C1[CH]C(CN)C(=O)O1 + [H]	98.8
N-H	CC(=O)C1CC(C[NH])C(=O)O1 + [H]	101.6